## Computed electron affinities of radicals (isolated molecules, 298.15 K, machine-learned potential, ±2 kJ/mol)

radical,anion,electron affinity (kJ/mol)
[S]c1cc(Cl)on1,[S-]c1cc(Cl)on1,292.8
[CH2]C(=O)Oc1cc(N)nc(C=O)n1,[CH2-]C(=O)Oc1cc(N)nc(C=O)n1,262.6
CC(=O)Oc1cc([NH])nc(C=O)n1,CC(=O)Oc1cc([NH-])nc(C=O)n1,324.9
CNC(=O)[C](N)Oc1ccccc1,CNC(=O)[C-](N)Oc1ccccc1,107.9